Enthalpies of homolysis, computed (isolated molecules, 298.15 K, some bonds left out, ±0.02 eV)

**C#CCOC(=O)COC**

| bond | radicals formed | enthalpy of homolysis (eV) |
| --- | --- | --- |
| C-O | C#C[CH2] + COCC([O])=O | 3.271 |
| C-O | C#CCOC([CH2])=O + C[O] | 3.430 |
| C-O | C#CCOC(=O)C[O] + [CH3] | 3.694 |
| C-H | C#C[CH]OC(=O)COC + [H] | 3.795 |
| C-H | C#CCOC(=O)[CH]OC + [H] | 3.803 |
| C-C | C#CCO[C]=O + [CH2]OC | 3.817 |
| C-H | C#CCOC(=O)CO[CH2] + [H] | 4.221 |
| C-O | C#CC[O] + COC[C]=O | 4.287 |
| C-C | [C]#C + [CH2]OC(=O)COC | 5.248 |
| C-H | [C]#CCOC(=O)COC + [H] | 5.796 |

**O=[N+]([O-])c1ccc(N2C=CCC2)cc1**

| bond | radicals formed | enthalpy of homolysis (eV) |
| --- | --- | --- |
| C-N | O=[N+][O-] + [c]1ccc(N2C=CCC2)cc1 | 3.341 |
| C-H | O=[N+]([O-])c1ccc(N2C=C[CH]C2)cc1 + [H] | 3.450 |
| C-N | O=[N+]([O-])c1cc[c]cc1 + C1=C[N]CC1 | 3.698 |
| C-H | O=[N+]([O-])c1ccc(N2[CH]CC=C2)cc1 + [H] | 3.874 |
| C-H | O=[N+]([O-])c1c[c]c(N2C=CCC2)cc1 + [H] | 4.914 |
| C-H | O=[N+]([O-])c1[c]cc(N2C=CCC2)cc1 + [H] | 4.998 |

**CC(C)CC(=O)N=[N+]=[N-]**

| bond | radicals formed | enthalpy of homolysis (eV) |
| --- | --- | --- |
| C-N | CC(C)C[C]=O + [N]=[N+]=[N-] | 3.403 |
| C-C | C[CH]C + [CH2]C(=O)N=[N+]=[N-] | 3.639 |
| C-C | [CH3] + C[CH]CC(=O)N=[N+]=[N-] | 3.860 |
| C-C | [CH2]C(C)C + [N-]=[N+]=N[C]=O | 3.933 |
| C-H | CC(C)[CH]C(=O)N=[N+]=[N-] + [H] | 4.035 |
| C-H | C[C](C)CC(=O)N=[N+]=[N-] + [H] | 4.203 |
| C-H | [CH2]C(C)CC(=O)N=[N+]=[N-] + [H] | 4.421 |

**C#CCCCNC(C)=O**

| bond | radicals formed | enthalpy of homolysis (eV) |
| --- | --- | --- |
| C-C | C#C[CH2] + [CH2]CNC(C)=O | 3.478 |
| C-C | C#CC[CH2] + [CH2]NC(C)=O | 3.690 |
| C-C | C#CCCCN[C]=O + [CH3] | 3.828 |
| C-H | C#C[CH]CCNC(C)=O + [H] | 3.870 |
| C-H | C#CCC[CH]NC(C)=O + [H] | 4.029 |
| C-N | C#CCCC[NH] + C[C]=O | 4.179 |
| C-N | C#CCC[CH2] + CC([NH])=O | 4.194 |
| C-H | C#CCCCNC([CH2])=O + [H] | 4.329 |
| C-H | C#CC[CH]CNC(C)=O + [H] | 4.378 |
| N-H | C#CCCC[N]C(C)=O + [H] | 4.649 |
| C-C | [C]#C + [CH2]CCNC(C)=O | 5.464 |
| C-H | [C]#CCCCNC(C)=O + [H] | 5.764 |

**N#Cc1ccc2nc(C3CC3)[nH]c2c1**

| bond | radicals formed | enthalpy of homolysis (eV) |
| --- | --- | --- |
| N-H | N#Cc1ccc2c(c1)[N]C(C1CC1)=N2 + [H] | 4.294 |
| C-H | N#Cc1ccc2nc([C]3CC3)[nH]c2c1 + [H] | 4.371 |
| C-H | N#Cc1ccc2nc(C3[CH]C3)[nH]c2c1 + [H] | 4.732 |
| C-H | N#Cc1[c]cc2nc(C3CC3)[nH]c2c1 + [H] | 4.975 |
| C-H | N#Cc1[c]c2[nH]c(C3CC3)nc2cc1 + [H] | 4.988 |
| C-H | N#Cc1c[c]c2nc(C3CC3)[nH]c2c1 + [H] | 4.990 |
| C-C | N#Cc1ccc2n[c][nH]c2c1 + [CH]1CC1 | 5.248 |
| C-C | [C]#N + [c]1ccc2nc(C3CC3)[nH]c2c1 | 5.869 |

**FC(F)C1(NOC(F)(F)F)CCOC1N=Cc1cnsn1**

| bond | radicals formed | enthalpy of homolysis (eV) |
| --- | --- | --- |
| N-O | [NH]C1(C(F)F)CCOC1N=Cc1cnsn1 + [O]C(F)(F)F | 2.937 |
| C-O | [O]NC1(C(F)F)CCOC1N=Cc1cnsn1 + F[C](F)F | 3.196 |
| C-H | FC(F)C1(NOC(F)(F)F)CCO[C]1N=Cc1cnsn1 + [H] | 3.228 |
| C-N | FC(F)C1(NOC(F)(F)F)[CH]OCC1 + [N]=Cc1cnsn1 | 3.308 |
| C-N | FC(F)[C]1CCOC1N=Cc1cnsn1 + [NH]OC(F)(F)F | 3.342 |
| N-H | FC(F)C1([N]OC(F)(F)F)CCOC1N=Cc1cnsn1 + [H] | 3.909 |
| C-H | FC(F)C1(NOC(F)(F)F)C[CH]OC1N=Cc1cnsn1 + [H] | 4.194 |
| C-H | FC(F)C1(NOC(F)(F)F)[CH]COC1N=Cc1cnsn1 + [H] | 4.392 |
| C-H | F[C](F)C1(NOC(F)(F)F)CCOC1N=Cc1cnsn1 + [H] | 4.437 |
| C-H | FC(F)C1(NOC(F)(F)F)CCOC1N=[C]c1cnsn1 + [H] | 4.473 |
| C-C | [CH]=NC1OCCC1(NOC(F)(F)F)C(F)F + [c]1cnsn1 | 4.812 |
| C-H | FC(F)C1(NOC(F)(F)F)CCOC1N=Cc1[c]nsn1 + [H] | 4.940 |
| C-F | [F] + F[CH]C1(NOC(F)(F)F)CCOC1N=Cc1cnsn1 | 5.219 |
| C-F | F[C](F)ONC1(C(F)F)CCOC1N=Cc1cnsn1 + [F] | 5.594 |

**CCc1cccc(C(=O)O)c1**

| bond | radicals formed | enthalpy of homolysis (eV) |
| --- | --- | --- |
| C-C | [CH3] + [CH2]c1cccc(C(=O)O)c1 | 3.381 |
| C-H | C[CH]c1cccc(C(=O)O)c1 + [H] | 3.801 |
| C-H | [CH2]Cc1cccc(C(=O)O)c1 + [H] | 4.419 |
| C-C | [CH2]C + O=C(O)c1c[c]ccc1 | 4.455 |
| C-C | CCc1c[c]ccc1 + O=[C]O | 4.636 |
| O-H | CCc1cccc(C([O])=O)c1 + [H] | 4.739 |
| C-O | CCc1cccc([C]=O)c1 + [OH] | 4.747 |
| C-H | CCc1[c]ccc(C(=O)O)c1 + [H] | 4.883 |
| C-H | CCc1c[c]cc(C(=O)O)c1 + [H] | 4.894 |
| C-H | CCc1[c]c(C(=O)O)ccc1 + [H] | 4.930 |
| C-H | CCc1cc[c]c(C(=O)O)c1 + [H] | 4.946 |

**O=CC(=O)Cc1ccccc1**

| bond | radicals formed | enthalpy of homolysis (eV) |
| --- | --- | --- |
| C-C | O=[C]C=O + [CH2]c1ccccc1 | 3.087 |
| C-C | [CH]=O + O=[C]Cc1ccccc1 | 3.161 |
| C-H | O=CC(=O)[CH]c1ccccc1 + [H] | 3.541 |
| C-H | O=[C]C(=O)Cc1ccccc1 + [H] | 3.815 |
| C-C | [CH2]C(=O)C=O + [c]1ccccc1 | 4.136 |
| C-H | O=CC(=O)Cc1c[c]ccc1 + [H] | 4.890 |
| C-H | O=CC(=O)Cc1cc[c]cc1 + [H] | 4.899 |
| C-H | O=CC(=O)Cc1[c]cccc1 + [H] | 4.906 |